Tautomeric equilibria (calculated, gas phase, 298.15 K, ±2 kJ/mol):

tautomer A                    tautomer B                    ΔH (A to B) (kJ/mol)  ΔG (A to B) (kJ/mol)
[N-]=[N+]=NC(=O)CC(O)CC(=O)O  [N-]=[N+]=NC(O)=CC(O)CC(=O)O  68                    69
[N-]=[N+]=NC(=O)CC(O)CC(=O)O  [N-]=[N+]=NC(=O)CC(O)C=C(O)O  91                    92
[N-]=[N+]=NC(=O)CC(O)CC(=O)O  [N-]=[N+]=NC(O)=CC(O)C=C(O)O  177                   179